Deprotonation enthalpies, calculated (isolated molecules, 298.15 K, ±0.5 kcal/mol):

O=CC(=O)O

| ion formed | atom | deprotonation enthalpy (kcal/mol) |
| --- | --- | --- |
| O=CC(=O)[O-] | O | 332.9 |

CSc1csc(S)n1

| ion formed | atom | deprotonation enthalpy (kcal/mol) |
| --- | --- | --- |
| CSc1csc([S-])n1 | S | 326.0 |

Nc1cc2cccc(O)c2[nH]1

| ion formed | atom | deprotonation enthalpy (kcal/mol) |
| --- | --- | --- |
| Nc1cc2cccc(O)c2[n-]1 | N | 341.1 |
| Nc1cc2cccc([O-])c2[nH]1 | O | 347.6 |
| [NH-]c1cc2cccc(O)c2[nH]1 | N | 355.7 |

C=Cc1cccc(C=C)c1C(C)=O

| ion formed | atom | deprotonation enthalpy (kcal/mol) |
| --- | --- | --- |
| C=Cc1cccc(C=C)c1C([CH2-])=O | C | 356.6 |

CCC(=O)OCC1CC1

| ion formed | atom | deprotonation enthalpy (kcal/mol) |
| --- | --- | --- |
| C[CH-]C(=O)OCC1CC1 | C | 372.0 |

C#CCC(=O)Nc1cccc(C(=O)O)c1

| ion formed | atom | deprotonation enthalpy (kcal/mol) |
| --- | --- | --- |
| C#CCC(=O)Nc1cccc(C(=O)[O-])c1 | O | 336.5 |
| C#CCC(=O)[N-]c1cccc(C(=O)O)c1 | N | 341.5 |
| C#C[CH-]C(=O)Nc1cccc(C(=O)O)c1 | C | 344.2 |
| [C-]#CCC(=O)Nc1cccc(C(=O)O)c1 | C | 360.1 |

CCN(C)C(=O)CC(=O)O

| ion formed | atom | deprotonation enthalpy (kcal/mol) |
| --- | --- | --- |
| CCN(C)C(=O)CC(=O)[O-] | O | 338.3 |
| CCN(C)C(=O)[CH-]C(=O)O | C | 340.9 |